## Effects of one substituent, calculated (isolated molecules, 298.15 K, from a machine-learned potential, ±0.6 kcal/mol)

### Bond dissociation enthalpy

{"substituent": "tert-butyl", "molecule": "CC(=O)c1cccc(NC(=O)CC(C)(C)C)c1", "product": "CC(=O)c1[c]c(NC(=O)CC(C)(C)C)ccc1 + [H]", "bond_dissociation_enthalpy_kcal_per_mol": 112.1}
{"substituent": "ethyl", "molecule": "CCCC(=O)Nc1cccc(C(C)=O)c1", "product": "CCCC(=O)Nc1[c]c(C(C)=O)ccc1 + [H]", "bond_dissociation_enthalpy_kcal_per_mol": 112.2}
{"substituent": "acetoxy", "molecule": "CC(=O)OCC(=O)Nc1cccc(C(C)=O)c1", "product": "CC(=O)OCC(=O)Nc1[c]c(C(C)=O)ccc1 + [H]", "bond_dissociation_enthalpy_kcal_per_mol": 112.2}
{"substituent": "H", "molecule": "CC(=O)Nc1cccc(C(C)=O)c1", "product": "CC(=O)Nc1[c]c(C(C)=O)ccc1 + [H]", "bond_dissociation_enthalpy_kcal_per_mol": 112.3}
{"substituent": "nitro", "molecule": "CC(=O)c1cccc(NC(=O)C[N+](=O)[O-])c1", "product": "CC(=O)c1[c]c(NC(=O)C[N+](=O)[O-])ccc1 + [H]", "bond_dissociation_enthalpy_kcal_per_mol": 112.3}

{"substituent": "tert-butyl", "molecule": "COC(O)CC(C)(C)C", "product": "CO[CH]CC(C)(C)C + [OH]", "bond_dissociation_enthalpy_kcal_per_mol": 97.5}
{"substituent": "benzyl", "molecule": "COC(O)CCc1ccccc1", "product": "CO[CH]CCc1ccccc1 + [OH]", "bond_dissociation_enthalpy_kcal_per_mol": 99.4}
{"substituent": "fluoromethyl", "molecule": "COC(O)CCF", "product": "CO[CH]CCF + [OH]", "bond_dissociation_enthalpy_kcal_per_mol": 99.8}
{"substituent": "cyclopropyl", "molecule": "COC(O)CC1CC1", "product": "CO[CH]CC1CC1 + [OH]", "bond_dissociation_enthalpy_kcal_per_mol": 100.1}
{"substituent": "2-thienyl", "molecule": "COC(O)Cc1cccs1", "product": "CO[CH]Cc1cccs1 + [OH]", "bond_dissociation_enthalpy_kcal_per_mol": 100.7}

### Proton affinity

{"substituent": "methylsulfonyl", "molecule": "CS(=O)(=O)c1cccc(C(=O)NCC#N)c1", "product": "CS(=O)(=O)c1cccc(C(=[OH+])NCC#N)c1", "proton_affinity_kcal_per_mol": 201.7}
{"substituent": "formyl", "molecule": "N#CCNC(=O)c1cccc(C=O)c1", "product": "N#CCNC(=[OH+])c1cccc(C=O)c1", "proton_affinity_kcal_per_mol": 203.0}
{"substituent": "ethynyl", "molecule": "C#Cc1cccc(C(=O)NCC#N)c1", "product": "C#Cc1cccc(C(=[OH+])NCC#N)c1", "proton_affinity_kcal_per_mol": 205.8}
{"substituent": "amino", "molecule": "N#CCNC(=O)c1cccc(N)c1", "product": "N#CCNC(=[OH+])c1cccc(N)c1", "proton_affinity_kcal_per_mol": 210.4}
{"substituent": "hydroxymethyl", "molecule": "N#CCNC(=O)c1cccc(CO)c1", "product": "N#CCNC(=[OH+])c1cccc(CO)c1", "proton_affinity_kcal_per_mol": 210.5}